# Calculated conformers (gas phase, atoms numbered as in the SMILES, hydrogens last, ±0.4 kJ/mol)

## O=C(CB(O)O)OCC(F)F

conformer,shape,energy above the lowest (kJ/mol)
1,O1-C2-C3-B4 -36°; C2-C3-B4-O5 22°; C3-B4-O5-H14 -2°; C3-B4-O6-H15 -178°; O1-C2-O7-C8 2°; hydrogen bond O5-H···O1 1.96 Å,0.00
2,O1-C2-C3-B4 -42°; C2-C3-B4-O5 26°; C3-B4-O5-H14 -2°; C3-B4-O6-H15 3°; O1-C2-O7-C8 -1°; hydrogen bond O5-H···O1 1.99 Å,13.66
3,O1-C2-C3-B4 -113°; C2-C3-B4-O5 144°; C3-B4-O5-H14 -3°; C3-B4-O6-H15 1°; O1-C2-O7-C8 3°,19.02
4,O1-C2-C3-B4 116°; C2-C3-B4-O5 38°; C3-B4-O5-H14 -3°; C3-B4-O6-H15 4°; O1-C2-O7-C8 -4°,21.99
5,O1-C2-C3-B4 93°; C2-C3-B4-O5 9°; C3-B4-O5-H14 -179°; C3-B4-O6-H15 -180°; O1-C2-O7-C8 -2°,27.06

18
O=C(CB(O)O)OCC(F)F conformer 1, 0.00 kJ/mol
O 0.76 -0.77 0.51
C 0.07 0.02 -0.11
C 0.29 0.41 -1.53
B 1.83 0.50 -1.94
O 2.80 -0.16 -1.26
O 2.13 1.24 -3.03
O -0.99 0.63 0.45
C -1.23 0.32 1.82
C -1.92 -1.02 1.96
F -3.12 -0.98 1.34
F -2.15 -1.22 3.28
H -0.15 -0.39 -2.14
H -0.26 1.32 -1.77
H 2.42 -0.64 -0.51
H 3.07 1.21 -3.23
H -0.30 0.30 2.38
H -1.90 1.10 2.19
H -1.35 -1.85 1.57

18
O=C(CB(O)O)OCC(F)F conformer 2, 13.66 kJ/mol
O 0.65 0.27 -1.51
C -0.10 0.15 -0.57
C -1.28 1.03 -0.30
B -0.98 2.58 -0.55
O -0.02 2.98 -1.41
O -1.71 3.54 0.07
O 0.06 -0.81 0.36
C 1.16 -1.68 0.13
C 1.18 -2.65 1.29
F 2.27 -3.43 1.16
F 0.09 -3.45 1.24
H -2.04 0.75 -1.04
H -1.70 0.81 0.68
H 0.44 2.22 -1.79
H -2.36 3.20 0.67
H 1.04 -2.23 -0.80
H 2.09 -1.12 0.10
H 1.20 -2.16 2.26

18
O=C(CB(O)O)OCC(F)F conformer 3, 19.02 kJ/mol
O 1.69 -0.95 -1.06
C 0.60 -0.86 -0.57
C -0.68 -1.45 -1.08
B -1.73 -0.35 -1.56
O -2.53 -0.56 -2.64
O -1.91 0.82 -0.91
O 0.37 -0.13 0.57
C 1.51 0.55 1.07
C 1.02 1.37 2.24
F 0.12 2.29 1.80
F 2.07 2.03 2.77
H -1.15 -1.99 -0.26
H -0.42 -2.16 -1.86
H -2.36 -1.39 -3.09
H -1.33 0.93 -0.15
H 2.27 -0.16 1.40
H 1.94 1.21 0.31
H 0.54 0.78 3.02

18
O=C(CB(O)O)OCC(F)F conformer 4, 21.99 kJ/mol
O 1.78 -0.06 1.17
C 0.59 -0.04 1.01
C -0.38 0.93 1.60
B -1.13 1.84 0.52
O -1.54 1.37 -0.68
O -1.45 3.13 0.80
O -0.08 -0.95 0.23
C 0.73 -1.89 -0.48
C 0.77 -1.49 -1.93
F 1.30 -0.25 -2.06
F -0.50 -1.43 -2.42
H -1.16 0.37 2.11
H 0.16 1.53 2.33
H -1.30 0.46 -0.83
H -1.13 3.43 1.64
H 1.74 -1.90 -0.07
H 0.26 -2.86 -0.38
H 1.34 -2.19 -2.54

## O=C(CBr)OCB(O)O

conformer,shape,energy above the lowest (kJ/mol)
1,O1-C2-C3-Br4 -103°; O1-C2-O5-C6 6°; C2-O5-C6-B7 78°; O5-C6-B7-O8 -175°; C6-B7-O8-H14 -179°,0.00
2,O1-C2-C3-Br4 -98°; O1-C2-O5-C6 6°; C2-O5-C6-B7 -72°; O5-C6-B7-O8 163°; C6-B7-O8-H14 177°,8.36
3,O1-C2-C3-Br4 -103°; O1-C2-O5-C6 1°; C2-O5-C6-B7 -55°; O5-C6-B7-O8 147°; C6-B7-O8-H14 -11°,8.74
4,O1-C2-C3-Br4 104°; O1-C2-O5-C6 -6°; C2-O5-C6-B7 -78°; O5-C6-B7-O8 171°; C6-B7-O8-H14 -5°,11.64
5,O1-C2-C3-Br4 -99°; O1-C2-O5-C6 2°; C2-O5-C6-B7 -55°; O5-C6-B7-O8 -34°; C6-B7-O8-H14 178°,17.19

15
O=C(CBr)OCB(O)O conformer 1, 0.00 kJ/mol
O 0.97 -0.54 1.50
C -0.02 0.12 1.33
C -1.23 0.07 2.23
Br -2.59 -1.00 1.34
O -0.22 0.96 0.31
C 0.81 0.96 -0.70
B 0.68 -0.29 -1.68
O 1.67 -0.45 -2.60
O -0.37 -1.15 -1.65
H -0.98 -0.43 3.15
H -1.66 1.05 2.38
H 0.67 1.89 -1.24
H 1.79 0.98 -0.22
H 1.51 -1.21 -3.16
H -1.03 -0.95 -0.98

15
O=C(CBr)OCB(O)O conformer 2, 8.36 kJ/mol
O 0.70 1.19 -0.88
C 1.12 0.38 -0.09
C 2.41 0.54 0.67
Br 3.80 -0.47 -0.23
O 0.51 -0.76 0.23
C -0.67 -1.03 -0.57
B -1.89 -0.09 -0.20
O -2.91 0.01 -1.09
O -1.97 0.56 0.99
H 2.72 1.58 0.68
H 2.34 0.13 1.68
H -0.42 -0.95 -1.62
H -0.91 -2.07 -0.35
H -3.62 0.57 -0.77
H -1.22 0.41 1.56

15
O=C(CBr)OCB(O)O conformer 3, 8.74 kJ/mol
O 1.20 0.37 -0.71
C 0.29 1.05 -0.30
C -0.05 2.41 -0.83
Br 0.59 3.76 0.40
O -0.54 0.67 0.67
C -0.23 -0.63 1.21
B -0.18 -1.75 0.08
O 0.66 -2.82 0.14
O -1.09 -1.67 -0.92
H -1.12 2.55 -0.91
H 0.45 2.57 -1.78
H 0.71 -0.56 1.76
H -1.03 -0.82 1.92
H 1.32 -2.76 0.82
H -0.98 -2.38 -1.56

15
O=C(CBr)OCB(O)O conformer 4, 11.64 kJ/mol
O 1.39 1.10 0.40
C 0.86 0.17 0.94
C 0.72 0.02 2.43
Br -1.12 0.42 2.91
O 0.30 -0.86 0.30
C 0.25 -0.73 -1.14
B -0.93 0.25 -1.60
O -1.04 0.65 -2.89
O -1.89 0.67 -0.75
H 0.92 -1.00 2.76
H 1.35 0.74 2.94
H 1.22 -0.40 -1.50
H 0.07 -1.74 -1.50
H -0.32 0.36 -3.45
H -1.78 0.35 0.15

## O=C(CBr)OCBr

conformer,shape,energy above the lowest (kJ/mol)
1,O1-C2-C3-Br4 -110°; O1-C2-O5-C6 -1°; C2-O5-C6-Br7 -86°,0.00
2,O1-C2-C3-Br4 -96°; O1-C2-O5-C6 3°; C2-O5-C6-Br7 -177°,8.61
3,O1-C2-C3-Br4 -2°; O1-C2-O5-C6 0°; C2-O5-C6-Br7 -179°,10.77
4,O1-C2-C3-Br4 -102°; O1-C2-O5-C6 -173°; C2-O5-C6-Br7 78°,23.40
5,O1-C2-C3-Br4 -4°; O1-C2-O5-C6 175°; C2-O5-C6-Br7 -79°,33.33

11
O=C(CBr)OCBr conformer 1, 0.00 kJ/mol
O 1.17 -1.04 -0.37
C 0.45 -0.09 -0.41
C 0.50 0.99 -1.46
Br 1.16 2.64 -0.68
O -0.54 0.17 0.49
C -0.69 -0.79 1.50
Br -1.84 -2.24 0.93
H -0.48 1.20 -1.86
H 1.20 0.70 -2.24
H -1.19 -0.30 2.32
H 0.26 -1.23 1.77

11
O=C(CBr)OCBr conformer 2, 8.61 kJ/mol
O -0.64 0.60 1.40
C -0.53 -0.03 0.37
C -1.47 -1.12 -0.07
Br -0.71 -2.82 0.45
O 0.45 0.16 -0.53
C 1.40 1.14 -0.13
Br 2.64 1.34 -1.58
H -1.59 -1.14 -1.14
H -2.42 -1.02 0.45
H 1.95 0.80 0.74
H 0.92 2.09 0.04

11
O=C(CBr)OCBr conformer 3, 10.77 kJ/mol
O -0.93 -0.40 1.24
C -0.40 0.24 0.38
C -0.60 1.70 0.07
Br -1.89 2.53 1.21
O 0.50 -0.26 -0.50
C 0.77 -1.64 -0.29
Br 2.08 -2.16 -1.59
H 0.35 2.23 0.19
H -0.93 1.81 -0.96
H 1.19 -1.81 0.69
H -0.12 -2.24 -0.45

11
O=C(CBr)OCBr conformer 4, 23.40 kJ/mol
O 0.63 2.04 1.06
C 0.29 1.03 0.52
C 0.73 0.68 -0.88
Br -0.72 1.03 -2.12
O -0.54 0.18 1.18
C -0.84 -1.08 0.66
Br 0.61 -2.36 0.93
H 1.02 -0.36 -1.00
H 1.54 1.34 -1.16
H -1.68 -1.45 1.23
H -1.05 -1.06 -0.41